Enthalpies of isomers, computed (gas phase, 298.15 K, ±0.9 kJ/mol):

**C5H7NO3S**

isomer: enthalpy above the lowest of these (kJ/mol)
- C[S@@](=O)C1=C[C@@H]([N+](=O)[O-])C1: 0.0
- C[S@@](=O)C1=C[C@H]([N+](=O)[O-])C1: 2.3

**C8H14F3N**

- C/N=C(/CC(C)(C)C)C(F)(F)F: 2.3
- C/N=C(\CC(C)(C)C)C(F)(F)F: 0.0